Conformers (calculated, isolated molecules, atoms numbered as in the SMILES, hydrogens last, machine-learned potential, ±0.004 eV)

**O=Cc1cc(Cc2ccccc2)c([N+](=O)[O-])o1**

| conformer | shape | ΔE (eV) |
| --- | --- | --- |
| 1 | O1-C2-C3-C4 1°; C4-C5-C6-C7 80°; C5-C6-C7-C8 -89°; C5-C13-N14-O15 5° | 0.000 |
| 2 | O1-C2-C3-C4 1°; C4-C5-C6-C7 78°; C5-C6-C7-C8 -102°; C5-C13-N14-O15 -175° | 0.000 |
| 3 | O1-C2-C3-C4 1°; C4-C5-C6-C7 95°; C5-C6-C7-C8 -70°; C5-C13-N14-O15 179° | 0.004 |
| 4 | O1-C2-C3-C4 -179°; C4-C5-C6-C7 0°; C5-C6-C7-C8 -89°; C5-C13-N14-O15 -180° | 0.036 |
| 5 | O1-C2-C3-C4 -179°; C4-C5-C6-C7 81°; C5-C6-C7-C8 -92°; C5-C13-N14-O15 -177° | 0.060 |

**O=Cc1cc(F)oc1CO**

| conformer | shape | ΔE (eV) |
| --- | --- | --- |
| 1 | O1-C2-C3-C4 -177°; O7-C8-C9-O10 128°; C8-C9-O10-H15 64°; hydrogen bond O10-H···O1 1.96 Å | 0.000 |
| 2 | O1-C2-C3-C4 0°; O7-C8-C9-O10 -125°; C8-C9-O10-H15 61° | 0.117 |
| 3 | O1-C2-C3-C4 174°; O7-C8-C9-O10 60°; C8-C9-O10-H15 -65° | 0.124 |
| 4 | O1-C2-C3-C4 0°; O7-C8-C9-O10 -178°; C8-C9-O10-H15 -177° | 0.138 |
| 5 | O1-C2-C3-C4 -179°; O7-C8-C9-O10 81°; C8-C9-O10-H15 151° | 0.168 |

**OCc1cc(S)oc1-c1ccccc1**

| conformer | shape | ΔE (eV) |
| --- | --- | --- |
| 1 | H15-O1-C2-C3 -47°; O1-C2-C3-C4 102°; C4-C5-S6-H19 -110°; O7-C8-C9-C10 -158° | 0.000 |
| 2 | H15-O1-C2-C3 47°; O1-C2-C3-C4 -101°; C4-C5-S6-H19 180°; O7-C8-C9-C10 156° | 0.075 |
| 3 | H15-O1-C2-C3 47°; O1-C2-C3-C4 -101°; C4-C5-S6-H19 -17°; O7-C8-C9-C10 -23° | 0.084 |
| 4 | H15-O1-C2-C3 -58°; O1-C2-C3-C4 -37°; C4-C5-S6-H19 3°; O7-C8-C9-C10 29° | 0.114 |

**OCc1oc(Cl)cc1Br**

| conformer | shape | ΔE (eV) |
| --- | --- | --- |
| 1 | H10-O1-C2-C3 62°; O1-C2-C3-O4 -70° | 0.000 |
| 2 | H10-O1-C2-C3 -174°; O1-C2-C3-O4 76° | 0.048 |